**Bonds broken and formed, calculated (gas phase, 298.15 K, bond dissociation enthalpies in kJ/mol, machine-learned potential, ±2 kJ/mol)**

CC(=O)OCC#CCS + hydrogen fluoride, F → FCS + C#CCOC(C)=O; broken C-C in CC(=O)OCC#CCS 490.8, F-H in hydrogen fluoride, F 570.3; formed C-F in FCS 441.7, C-H in C#CCOC(C)=O 559.5; ΔH 1061.1 - 1001.2 = 59.9 kJ/mol